Conformers (calculated, gas phase, atoms numbered as in the SMILES, hydrogens last, ±0.1 kcal/mol):

CO[C@@H]1C[C@@H](C(N)=O)S[C@H](NC(C)=O)[C@H]1O:

conformer	shape	relative energy (kcal/mol)
1	C1-O2-C3-C4 -72°; C4-C5-C6-N7 169°; C5-C6-N7-H24 -11°; S9-C10-N11-C12 82°; C10-N11-C12-C13 -179°; O2 on C3 axial; C6 on C5 equatorial; N11 on C10 axial; O16 on C15 axial; hydrogen bond N11-H···O2 2.01 Å	0.00
2	C1-O2-C3-C4 -68°; C4-C5-C6-N7 95°; C5-C6-N7-H24 8°; S9-C10-N11-C12 81°; C10-N11-C12-C13 -175°; O2 on C3 axial; C6 on C5 equatorial; N11 on C10 axial; O16 on C15 axial; hydrogen bond N11-H···O2 2.02 Å	1.03
3	C1-O2-C3-C4 -66°; C4-C5-C6-N7 91°; C5-C6-N7-H24 5°; S9-C10-N11-C12 85°; C10-N11-C12-C13 -176°; O2 on C3 axial; C6 on C5 equatorial; N11 on C10 axial; O16 on C15 axial; hydrogen bond N11-H···O2 2.07 Å	3.15
4	C1-O2-C3-C4 -148°; C4-C5-C6-N7 173°; C5-C6-N7-H24 -176°; S9-C10-N11-C12 87°; C10-N11-C12-C13 -177°; O2 on C3 axial; C6 on C5 equatorial; N11 on C10 axial; O16 on C15 axial; hydrogen bond N11-H···O2 2.09 Å	3.68
5	C1-O2-C3-C4 -69°; C4-C5-C6-N7 -159°; C5-C6-N7-H24 -7°; S9-C10-N11-C12 -58°; C10-N11-C12-C13 -177°; hydrogen bond O16-H···O2 2.08 Å	4.54

N#Cc1cccc(CCS)c1:

conformer	shape	relative energy (kcal/mol)
1	C6-C7-C8-C9 103°; C7-C8-C9-S10 -66°; C8-C9-S10-H19 64°	0.00
2	C6-C7-C8-C9 74°; C7-C8-C9-S10 66°; C8-C9-S10-H19 -64°	0.12
3	C6-C7-C8-C9 87°; C7-C8-C9-S10 -178°; C8-C9-S10-H19 -64°	0.63
4	C6-C7-C8-C9 87°; C7-C8-C9-S10 179°; C8-C9-S10-H19 64°	0.69
5	C6-C7-C8-C9 100°; C7-C8-C9-S10 -65°; C8-C9-S10-H19 -69°	0.92

CC(=O)N1CC[C@@H](S)CC1=O:

conformer	shape	relative energy (kcal/mol)
1	C1-C2-N4-C5 -172°; C6-C7-S8-H20 61°	0.00
2	C1-C2-N4-C5 -173°; C6-C7-S8-H20 178°	0.13
3	C1-C2-N4-C5 -173°; C6-C7-S8-H20 -63°	0.16
4	C1-C2-N4-C5 173°; C6-C7-S8-H20 75°	0.49
5	C1-C2-N4-C5 174°; C6-C7-S8-H20 176°	0.51

Oc1cnc2c(OC(F)(F)F)c[nH]c2n1:

conformer	shape	relative energy (kcal/mol)
1	H16-O1-C2-C3 -180°; C5-C6-O7-C8 -180°; C6-O7-C8-F9 180°	0.00
2	H16-O1-C2-C3 -180°; C5-C6-O7-C8 0°; C6-O7-C8-F9 -179°	1.33
3	H16-O1-C2-C3 0°; C5-C6-O7-C8 1°; C6-O7-C8-F9 179°	4.96

OCC[C@@H](O)C1CCCCC1:

conformer	shape	relative energy (kcal/mol)
1	H12-O1-C2-C3 47°; O1-C2-C3-C4 -74°; C2-C3-C4-O5 60°; C3-C4-O5-H18 -170°; C3-C4-C6-C7 174°; C4 on C6 equatorial; hydrogen bond O1-H···O5 1.98 Å	0.00
2	H12-O1-C2-C3 176°; O1-C2-C3-C4 -64°; C2-C3-C4-O5 69°; C3-C4-O5-H18 -40°; C3-C4-C6-C7 61°; C4 on C6 equatorial; hydrogen bond O5-H···O1 1.93 Å	0.09
3	H12-O1-C2-C3 -178°; O1-C2-C3-C4 58°; C2-C3-C4-O5 -74°; C3-C4-O5-H18 47°; C3-C4-C6-C7 178°; C4 on C6 equatorial; hydrogen bond O5-H···O1 1.99 Å	0.46
4	H12-O1-C2-C3 -174°; O1-C2-C3-C4 64°; C2-C3-C4-O5 67°; C3-C4-O5-H18 -166°; C3-C4-C6-C7 -60°; C4 on C6 equatorial	1.51
5	H12-O1-C2-C3 -77°; O1-C2-C3-C4 50°; C2-C3-C4-O5 48°; C3-C4-O5-H18 180°; C3-C4-C6-C7 172°; C4 on C6 equatorial	1.68

COC(=O)/C(O)=C/C(=O)CB(O)O:

conformer	shape	relative energy (kcal/mol)
1	C1-O2-C3-O4 0°; O2-C3-C5-O6 1°; C3-C5-O6-H17 -180°; C5-C7-C8-O9 0°; C7-C8-C10-B11 135°; hydrogen bond O6-H···O9 1.67 Å; hydrogen bond O12-H···O9 1.95 Å	0.00
2	C1-O2-C3-O4 0°; O2-C3-C5-O6 2°; C3-C5-O6-H17 -180°; C5-C7-C8-O9 0°; C7-C8-C10-B11 129°; hydrogen bond O6-H···O9 1.67 Å; hydrogen bond O13-H···O9 1.98 Å	2.88
3	C1-O2-C3-O4 0°; O2-C3-C5-O6 -1°; C3-C5-O6-H17 179°; C5-C7-C8-O9 -1°; C7-C8-C10-B11 -82°; hydrogen bond O6-H···O9 1.67 Å	6.42
4	C1-O2-C3-O4 1°; O2-C3-C5-O6 -3°; C3-C5-O6-H17 180°; C5-C7-C8-O9 0°; C7-C8-C10-B11 84°; hydrogen bond O6-H···O9 1.66 Å	6.43
5	C1-O2-C3-O4 -1°; O2-C3-C5-O6 -180°; C3-C5-O6-H17 0°; C5-C7-C8-O9 160°; C7-C8-C10-B11 108°; hydrogen bond O6-H···O4 1.99 Å; hydrogen bond O12-H···O9 2.15 Å	7.33